## Calculated bond dissociation enthalpy by substituent (gas phase, 298.15 K, ±0.6 kcal/mol)

substituent	molecule	product	bond dissociation enthalpy (kcal/mol)
amino	COC(=O)c1cccc(OCN)c1	COC(=O)c1cc[c]c(OCN)c1 + [H]	112.4
mercapto	COC(=O)c1cccc(OCS)c1	COC(=O)c1cc[c]c(OCS)c1 + [H]	112.7
aminomethyl	COC(=O)c1cccc(OCCN)c1	COC(=O)c1cc[c]c(OCCN)c1 + [H]	112.8
dimethylamino	COC(=O)c1cccc(OCN(C)C)c1	COC(=O)c1cc[c]c(OCN(C)C)c1 + [H]	112.9
methylsulfonyl	COC(=O)c1cccc(OCS(C)(=O)=O)c1	COC(=O)c1cc[c]c(OCS(C)(=O)=O)c1 + [H]	113.1
cyano	COC(=O)c1cccc(OCC#N)c1	COC(=O)c1cc[c]c(OCC#N)c1 + [H]	113.1
carbamoyl	COC(=O)c1cccc(OCC(N)=O)c1	COC(=O)c1cc[c]c(OCC(N)=O)c1 + [H]	113.1
carboxy	COC(=O)c1cccc(OCC(=O)O)c1	COC(=O)c1cc[c]c(OCC(=O)O)c1 + [H]	113.1
formyl	COC(=O)c1cccc(OCC=O)c1	COC(=O)c1cc[c]c(OCC=O)c1 + [H]	113.1
acetyl	COC(=O)c1cccc(OCC(C)=O)c1	COC(=O)c1cc[c]c(OCC(C)=O)c1 + [H]	113.2
cyclopropyl	COC(=O)c1cccc(OCC2CC2)c1	COC(=O)c1cc[c]c(OCC2CC2)c1 + [H]	113.2
hydroxy	COC(=O)c1cccc(OCO)c1	COC(=O)c1cc[c]c(OCO)c1 + [H]	113.2
ethynyl	C#CCOc1cccc(C(=O)OC)c1	C#CCOc1[c]ccc(C(=O)OC)c1 + [H]	113.2
bromo	COC(=O)c1cccc(OCBr)c1	COC(=O)c1cc[c]c(OCBr)c1 + [H]	113.2
ethyl	CCCOc1cccc(C(=O)OC)c1	CCCOc1[c]ccc(C(=O)OC)c1 + [H]	113.3
methyl	CCOc1cccc(C(=O)OC)c1	CCOc1[c]ccc(C(=O)OC)c1 + [H]	113.3
isopropyl	COC(=O)c1cccc(OCC(C)C)c1	COC(=O)c1cc[c]c(OCC(C)C)c1 + [H]	113.3
vinyl	C=CCOc1cccc(C(=O)OC)c1	C=CCOc1[c]ccc(C(=O)OC)c1 + [H]	113.3
tert-butyl	COC(=O)c1cccc(OCC(C)(C)C)c1	COC(=O)c1cc[c]c(OCC(C)(C)C)c1 + [H]	113.3
chloro	COC(=O)c1cccc(OCCl)c1	COC(=O)c1cc[c]c(OCCl)c1 + [H]	113.3
H	COC(=O)c1cccc(OC)c1	COC(=O)c1cc[c]c(OC)c1 + [H]	113.3
methoxycarbonyl	COC(=O)COc1cccc(C(=O)OC)c1	COC(=O)COc1[c]ccc(C(=O)OC)c1 + [H]	113.3
hydroxymethyl	COC(=O)c1cccc(OCCO)c1	COC(=O)c1cc[c]c(OCCO)c1 + [H]	113.4
methoxy	COCOc1cccc(C(=O)OC)c1	COCOc1[c]ccc(C(=O)OC)c1 + [H]	113.4
trifluoromethyl	COC(=O)c1cccc(OCC(F)(F)F)c1	COC(=O)c1cc[c]c(OCC(F)(F)F)c1 + [H]	113.5
acetoxy	COC(=O)c1cccc(OCOC(C)=O)c1	COC(=O)c1cc[c]c(OCOC(C)=O)c1 + [H]	113.6
fluoro	COC(=O)c1cccc(OCF)c1	COC(=O)c1cc[c]c(OCF)c1 + [H]	113.7
phenyl	COC(=O)c1cccc(OCc2ccccc2)c1	COC(=O)c1cc[c]c(OCc2ccccc2)c1 + [H]	113.7
acetamido	COC(=O)c1cccc(OCNC(C)=O)c1	COC(=O)c1cc[c]c(OCNC(C)=O)c1 + [H]	113.8
methylthio	COC(=O)c1cccc(OCSC)c1	COC(=O)c1cc[c]c(OCSC)c1 + [H]	114.0
nitro	COC(=O)c1cccc(OC[N+](=O)[O-])c1	COC(=O)c1cc[c]c(OC[N+](=O)[O-])c1 + [H]	115.2

substituent	molecule	product	bond dissociation enthalpy (kcal/mol)
dimethylamino	CN(C)CC(O)Cc1ccccc1	CN(C)CC([O])Cc1ccccc1 + [H]	105.0
tert-butyl	CC(C)(C)CC(O)Cc1ccccc1	CC(C)(C)CC([O])Cc1ccccc1 + [H]	105.8
methoxy	COCC(O)Cc1ccccc1	COCC([O])Cc1ccccc1 + [H]	106.4
cyclopropyl	OC(Cc1ccccc1)CC1CC1	[O]C(Cc1ccccc1)CC1CC1 + [H]	106.5
ethyl	CCCC(O)Cc1ccccc1	CCCC([O])Cc1ccccc1 + [H]	106.7
phenyl	OC(Cc1ccccc1)Cc1ccccc1	[O]C(Cc1ccccc1)Cc1ccccc1 + [H]	106.8
methyl	CCC(O)Cc1ccccc1	CCC([O])Cc1ccccc1 + [H]	107.1
benzyl	OC(CCc1ccccc1)Cc1ccccc1	[O]C(CCc1ccccc1)Cc1ccccc1 + [H]	107.1
ethynyl	C#CCC(O)Cc1ccccc1	C#CCC([O])Cc1ccccc1 + [H]	107.1
isopropyl	CC(C)CC(O)Cc1ccccc1	CC(C)CC([O])Cc1ccccc1 + [H]	107.2
vinyl	C=CCC(O)Cc1ccccc1	C=CCC([O])Cc1ccccc1 + [H]	107.2
nitrooxy	O=[N+]([O-])OCC(O)Cc1ccccc1	[O]C(CO[N+](=O)[O-])Cc1ccccc1 + [H]	107.3
H	CC(O)Cc1ccccc1	CC([O])Cc1ccccc1 + [H]	107.3
hydroxy	OCC(O)Cc1ccccc1	[O]C(CO)Cc1ccccc1 + [H]	107.4
amino	NCC(O)Cc1ccccc1	NCC([O])Cc1ccccc1 + [H]	107.4
acetoxy	CC(=O)OCC(O)Cc1ccccc1	CC(=O)OCC([O])Cc1ccccc1 + [H]	107.6
methylthio	CSCC(O)Cc1ccccc1	CSCC([O])Cc1ccccc1 + [H]	107.6
mercapto	OC(CS)Cc1ccccc1	[O]C(CS)Cc1ccccc1 + [H]	107.6
cyano	N#CCC(O)Cc1ccccc1	N#CCC([O])Cc1ccccc1 + [H]	107.6
carbamoyl	NC(=O)CC(O)Cc1ccccc1	NC(=O)CC([O])Cc1ccccc1 + [H]	107.6
fluoro	OC(CF)Cc1ccccc1	[O]C(CF)Cc1ccccc1 + [H]	107.7
chloro	OC(CCl)Cc1ccccc1	[O]C(CCl)Cc1ccccc1 + [H]	107.7
bromo	OC(CBr)Cc1ccccc1	[O]C(CBr)Cc1ccccc1 + [H]	107.8
trifluoromethyl	OC(Cc1ccccc1)CC(F)(F)F	[O]C(Cc1ccccc1)CC(F)(F)F + [H]	107.9
formyl	O=CCC(O)Cc1ccccc1	[O]C(CC=O)Cc1ccccc1 + [H]	108.0
nitro	O=[N+]([O-])CC(O)Cc1ccccc1	[O]C(Cc1ccccc1)C[N+](=O)[O-] + [H]	108.2
methoxycarbonyl	COC(=O)CC(O)Cc1ccccc1	COC(=O)CC([O])Cc1ccccc1 + [H]	108.4
aminomethyl	NCCC(O)Cc1ccccc1	NCCC([O])Cc1ccccc1 + [H]	108.4
hydroxymethyl	OCCC(O)Cc1ccccc1	[O]C(CCO)Cc1ccccc1 + [H]	108.4
acetamido	CC(=O)NCC(O)Cc1ccccc1	CC(=O)NCC([O])Cc1ccccc1 + [H]	108.5
acetyl	CC(=O)CC(O)Cc1ccccc1	CC(=O)CC([O])Cc1ccccc1 + [H]	108.5
methylsulfonyl	CS(=O)(=O)CC(O)Cc1ccccc1	CS(=O)(=O)CC([O])Cc1ccccc1 + [H]	108.8
carboxy	O=C(O)CC(O)Cc1ccccc1	[O]C(CC(=O)O)Cc1ccccc1 + [H]	109.0
azidocarbonyl	[N-]=[N+]=NC(=O)CC(O)Cc1ccccc1	[N-]=[N+]=NC(=O)CC([O])Cc1ccccc1 + [H]	109.3

substituent	molecule	product	bond dissociation enthalpy (kcal/mol)
4-aminophenyl	Nc1ccc(C(CF)C(=O)O)cc1	Nc1ccc([CH]CF)cc1 + O=[C]O	79.5
amino	NC(CF)C(=O)O	N[CH]CF + O=[C]O	83.3
carboxy	O=C(O)C(CF)C(=O)O	O=[C]O + O=C(O)[CH]CF	83.3
methyl	CC(CF)C(=O)O	C[CH]CF + O=[C]O	90.9
carboxymethyl	O=C(O)CC(CF)C(=O)O	O=C(O)C[CH]CF + O=[C]O	91.7
H	O=C(O)CCF	O=[C]O + [CH2]CF	92.9